Heats of reaction, calculated (gas phase, 298.15 K, ±0.6 kcal/mol)

reaction: ΔH (kcal/mol), Gibbs energy of reaction (kcal/mol)
- CSc1ccc(O)[nH]1 + ClCl (chlorine) = CSc1cc(Cl)c(O)[nH]1 + Cl (hydrogen chloride): -28.1, -27.6
- CSc1ccc(O)[nH]1 + OO (hydrogen peroxide) = CS(=O)c1ccc(O)[nH]1 + O (water): -53.1, -51.5
- CSc1ccc(O)[nH]1 + ClCl (chlorine) = CSc1[nH]c(O)cc1Cl + Cl (hydrogen chloride): -30.5, -30.1
- CSc1ccc(O)[nH]1 + O[N+](=O)[O-] (nitric acid) = CSc1cc([N+](=O)[O-])c(O)[nH]1 + O (water): -40.5, -38.3
- CSc1ccc(O)[nH]1 + ClCl (chlorine) = Oc1ccc(SCCl)[nH]1 + Cl (hydrogen chloride): -31.2, -30.4
- CSc1ccc(O)[nH]1 + O[N+](=O)[O-] (nitric acid) = CSc1[nH]c(O)cc1[N+](=O)[O-] + O (water): -32.6, -30.7